Enthalpies of isomers (computed, isolated molecules, 298.15 K):

C7H8N2O2 (±0.9 kJ/mol):

isomer: ΔH relative to the lowest isomer listed (kJ/mol)
- N#C[C@H]1C=CCC[C@@H]1[N+](=O)[O-]: 0.0
- N#C[C@H]1C=CCC[C@H]1[N+](=O)[O-]: 4.1

C15H17N3O2S2 (±4 kJ/mol):

- O=C(Nc1ccns1)N[C@]12CCCc3cocc3[C@@H]1SCC2: 0.0
- O=S(=O)(N[C@]1(/C=C/c2ccccc2)CCCN1)c1ccns1: 133.9